Proton affinities, calculated (gas phase, 298.15 K, machine-learned potential, ±0.5 kcal/mol)

**CN(C)C(C)(C)CO**

ion formed: atom | proton affinity (kcal/mol)
C[NH+](C)C(C)(C)CO: N | 235.6

**CN(c1cnsn1)C(N)C(F)F**

CN(c1cns[nH+]1)C(N)C(F)F: N | 217.0
CN(c1cnsn1)C([NH3+])C(F)F: N | 216.5
C[NH+](c1cnsn1)C(N)C(F)F: N | 211.1
CN(c1c[nH+]sn1)C(N)C(F)F: N | 209.7

**C=Cc1ccc(SC)[nH]1**

C=Cc1ccc([SH+]C)[nH]1: S | 199.0

**CCc1cccc(C=CCSC)c1**

CCc1cccc(C=CC[SH+]C)c1: S | 205.5

**CC(C)(C)N1CCN(C#N)CC1**

CC(C)(C)[NH+]1CCN(C#N)CC1: N | 224.9
CC(C)(C)N1CCN(C#[NH+])CC1: N | 210.5
CC(C)(C)N1CC[NH+](C#N)CC1: N | 197.3

**C[Si](C)(C)C(F)(F)c1ccncn1**

C[Si](C)(C)C(F)(F)c1ccnc[nH+]1: N | 215.8
C[Si](C)(C)C(F)(F)c1cc[nH+]cn1: N | 213.8

**C=CC(CCO)SC#N**

C=CC(CCO)SC#[NH+]: N | 197.5
C=CC(CC[OH2+])SC#N: O | 194.8
C=CC(CCO)[SH+]C#N: S | 178.7

**C#CN1CCN(N(C)C)CC1**

C#CN1CC[NH+](N(C)C)CC1: N | 224.7
C#CN1CCN([NH+](C)C)CC1: N | 224.6
C#C[NH+]1CCN(N(C)C)CC1: N | 212.4

**NCn1nnnc1Cl**

NCn1nn[nH+]c1Cl: N | 206.6
NCn1n[nH+]nc1Cl: N | 206.3
NCn1[nH+]nnc1Cl: N | 196.3
[NH3+]Cn1nnnc1Cl: N | 195.3

**CC(=O)NC(C)(C)Cc1ccccc1**

CC(=[OH+])NC(C)(C)Cc1ccccc1: O | 220.8

**CC(=O)C(NC(=O)c1ccccc1)N(C)C**

CC(=O)C(NC(=O)c1ccccc1)[NH+](C)C: N | 228.4
CC(=O)C(NC(=[OH+])c1ccccc1)N(C)C: O | 225.6